A relaxed molecule: calculated positions (Å); atoms in no particular order

atom,x (Å),y (Å),z (Å)
C1,1.79,1.35,-1.05
H2,0.11,-1.14,2.99
H3,0.91,-1.68,-2.32
H4,-1.42,-0.73,-1.68
C5,-1.99,-0.74,0.38
C6,-1.58,-0.84,1.71
C7,0.76,2.29,-0.44
H8,-2.15,-0.31,3.72
H9,-3.47,-0.22,2.55
C10,-0.23,-1.05,1.97
C11,0.69,-1.14,0.93
C12,-2.58,-0.78,2.84
H13,-2.90,-1.79,3.12
C14,-1.08,-0.82,-0.65
H15,1.28,3.07,0.12
C16,1.27,-1.02,-1.54
O17,2.55,-1.49,-1.17
H18,-3.04,-0.58,0.16
C19,-0.15,2.89,-1.41
O20,2.91,1.31,-0.58
C21,1.37,0.40,-2.14
H22,2.13,0.40,-2.92
H23,1.74,-1.31,1.15
H24,0.17,1.69,0.27
H25,0.41,0.69,-2.57
C26,0.28,-1.02,-0.39
H27,3.06,-0.75,-0.83
N28,-0.85,3.33,-2.21

Bonds of each atom but hydrogen, with their lengths:
C1: C7 1.52, O20 1.22, C21 1.51
C5: C6 1.40, C14 1.38, H18 1.08
C6: C5 1.40, C10 1.39, C12 1.51
C7: C1 1.52, H15 1.09, C19 1.46, H24 1.10
C10: H2 1.08, C6 1.39, C11 1.39
C11: C10 1.39, H23 1.09, C26 1.39
C12: C6 1.51, H8 1.09, H9 1.09, H13 1.10
C14: H4 1.09, C5 1.38, C26 1.40
C16: H3 1.08, O17 1.41, C21 1.54, C26 1.52
O17: C16 1.41, H27 0.96
C19: C7 1.46, N28 1.15
O20: C1 1.22
C21: C1 1.51, C16 1.54, H22 1.09, H25 1.09
C26: C11 1.39, C14 1.40, C16 1.52
N28: C19 1.15

Double bond: C1=O20
Triple bond: C19#N28
Aromatic bonds: C5:C6, C5:C14, C6:C10, C10:C11, C11:C26, C14:C26

C16 [C@H]: H3, O17, C21 anticlockwise seen from C26

SMILES: Cc1ccc([C@H](O)CC(=O)CC#N)cc1

Atoms in the order of the SMILES: C12, C6, C10, C11, C26, C16, O17, C21, C1, O20, C7, C19, N28, C14, C5